Deprotonation enthalpies, calculated (isolated molecules, 298.15 K, ±0.6 kcal/mol)

**CC(=O)CC(=O)Nc1cccc(C(C)=O)c1**

| ion formed | atom | deprotonation enthalpy (kcal/mol) |
| --- | --- | --- |
| CC(=O)[CH-]C(=O)Nc1cccc(C(C)=O)c1 | C | 328.0 |
| CC(=O)CC(=O)[N-]c1cccc(C(C)=O)c1 | N | 337.5 |
| [CH2-]C(=O)CC(=O)Nc1cccc(C(C)=O)c1 | C | 341.9 |
| [CH2-]C(=O)c1cccc(NC(=O)CC(C)=O)c1 | C | 359.5 |

**CC(=O)CC(=O)Nc1cccc(C(C)C)c1**

| ion formed | atom | deprotonation enthalpy (kcal/mol) |
| --- | --- | --- |
| CC(=O)[CH-]C(=O)Nc1cccc(C(C)C)c1 | C | 333.2 |
| CC(=O)CC(=O)[N-]c1cccc(C(C)C)c1 | N | 342.5 |
| [CH2-]C(=O)CC(=O)Nc1cccc(C(C)C)c1 | C | 346.1 |

**CC(=O)CC(=O)Nc1cccc(C(F)(F)F)c1**

| ion formed | atom | deprotonation enthalpy (kcal/mol) |
| --- | --- | --- |
| CC(=O)[CH-]C(=O)Nc1cccc(C(F)(F)F)c1 | C | 327.7 |
| CC(=O)CC(=O)[N-]c1cccc(C(F)(F)F)c1 | N | 335.7 |
| [CH2-]C(=O)CC(=O)Nc1cccc(C(F)(F)F)c1 | C | 341.7 |

**CC(=O)CC(=O)Nc1cccc(CN)c1**

| ion formed | atom | deprotonation enthalpy (kcal/mol) |
| --- | --- | --- |
| CC(=O)[CH-]C(=O)Nc1cccc(CN)c1 | C | 331.0 |
| CC(=O)CC(=O)[N-]c1cccc(CN)c1 | N | 341.3 |
| [CH2-]C(=O)CC(=O)Nc1cccc(CN)c1 | C | 344.5 |
| CC(=O)CC(=O)Nc1cccc(C[NH-])c1 | N | 384.5 |

**CC(=O)CC(=O)Nc1cccc(Cl)c1**

| ion formed | atom | deprotonation enthalpy (kcal/mol) |
| --- | --- | --- |
| CC(=O)[CH-]C(=O)Nc1cccc(Cl)c1 | C | 329.3 |
| CC(=O)CC(=O)[N-]c1cccc(Cl)c1 | N | 337.8 |
| [CH2-]C(=O)CC(=O)Nc1cccc(Cl)c1 | C | 342.9 |

**CC(=O)CC(=O)Nc1cccc(N(C)C)c1**

| ion formed | atom | deprotonation enthalpy (kcal/mol) |
| --- | --- | --- |
| CC(=O)[CH-]C(=O)Nc1cccc(N(C)C)c1 | C | 334.0 |
| CC(=O)CC(=O)[N-]c1cccc(N(C)C)c1 | N | 343.5 |
| [CH2-]C(=O)CC(=O)Nc1cccc(N(C)C)c1 | C | 347.1 |

**CC(=O)CC(=O)Nc1cccc(S(C)(=O)=O)c1**

| ion formed | atom | deprotonation enthalpy (kcal/mol) |
| --- | --- | --- |
| CC(=O)[CH-]C(=O)Nc1cccc(S(C)(=O)=O)c1 | C | 325.6 |
| CC(=O)CC(=O)[N-]c1cccc(S(C)(=O)=O)c1 | N | 333.2 |
| [CH2-]C(=O)CC(=O)Nc1cccc(S(C)(=O)=O)c1 | C | 340.6 |
| [CH2-]S(=O)(=O)c1cccc(NC(=O)CC(C)=O)c1 | C | 364.7 |

**CC(=O)CC(=O)Nc1cccc(S)c1**

| ion formed | atom | deprotonation enthalpy (kcal/mol) |
| --- | --- | --- |
| CC(=O)[CH-]C(=O)Nc1cccc(S)c1 | C | 330.1 |
| CC(=O)CC(=O)Nc1cccc([S-])c1 | S | 336.2 |
| CC(=O)CC(=O)[N-]c1cccc(S)c1 | N | 339.1 |
| [CH2-]C(=O)CC(=O)Nc1cccc(S)c1 | C | 343.8 |